## Geometry, computed (isolated molecules, Å, at the energy minimum)

43
C20H19N3O
H -1.044 3.388 -3.620
H 2.686 -0.801 3.811
O -3.785 1.444 -0.687
H 0.428 -4.098 -1.538
N 2.217 0.038 1.948
H -1.668 0.104 4.351
H 3.766 -1.221 2.493
H -2.403 2.307 -2.989
H -1.629 -3.101 -0.349
C -1.801 2.374 0.290
C -1.141 0.424 3.463
H 0.621 1.776 -2.905
H 0.736 1.534 0.301
C 0.894 0.414 2.140
H 2.164 -0.504 -0.111
H -2.978 -1.081 0.128
H 3.767 -0.250 0.604
C 0.598 -3.114 -1.954
C -2.581 1.389 -0.567
C 0.173 0.015 3.280
C -2.130 -1.034 -0.541
C -1.091 1.616 1.385
C -0.425 1.607 -2.690
H 2.752 1.131 0.235
H 0.630 -0.615 4.026
N 1.125 -0.649 -3.081
C 2.724 -1.053 2.753
C -1.786 1.218 2.524
H -2.514 3.093 0.688
C 2.740 0.105 0.597
C -1.343 2.483 -3.112
C 0.230 1.220 1.201
H 2.169 -1.987 2.599
C -1.799 0.224 -1.111
C -0.260 -2.047 -1.652
H 2.361 -3.639 -3.063
C -0.751 0.352 -2.001
H -2.816 1.518 2.666
C 0.051 -0.809 -2.258
H -1.078 2.894 -0.337
N 1.917 -1.652 -3.334
C 1.658 -2.868 -2.788
C -1.385 -2.148 -0.798

Structure: C=Cc1c(C(=O)Cc2cccc(N(C)C)c2)ccc2ccnnc12

26
C10H8ClN5O2
H 0.110 -2.345 1.095
H 0.941 -2.556 -1.846
Cl -1.548 1.690 -3.757
N -0.704 1.413 -1.246
C -0.086 -0.786 -1.209
N 1.631 2.679 2.890
C -0.198 0.385 -0.476
H -0.285 2.731 5.500
C 0.539 -2.752 0.194
N 1.398 2.912 4.202
H -1.216 -3.090 -4.479
C -1.116 -2.537 -3.559
C -0.735 -1.264 -3.610
H -1.331 -3.038 -2.628
N -0.517 2.199 3.441
H 2.135 3.258 4.787
C 0.125 2.621 4.512
O 0.211 1.953 1.197
O 0.476 -0.224 1.726
C -0.898 0.882 -2.408
C 0.450 2.255 2.499
C 0.194 0.617 0.916
C 0.501 -2.097 -0.970
H 1.030 -3.713 0.246
H -0.556 -0.752 -4.543
N -0.552 -0.443 -2.474

Structure: C=Cc1c(C(=O)Oc2nc[nH]n2)nc(Cl)n1C=C

35
C15H18N2
H 1.472 -3.605 0.687
C 1.203 -2.657 0.241
C 2.996 2.027 1.000
H -1.644 -2.228 0.431
H 2.047 -0.505 2.768
H -2.335 -1.461 -2.433
H -0.302 3.837 -1.609
H -3.865 -0.410 -0.601
H -1.849 3.236 -1.962
C -0.580 1.930 -1.064
C 2.273 0.862 1.117
H 0.374 -1.899 1.996
N -0.872 3.038 -1.835
C -3.410 -1.083 0.126
C -1.036 -0.324 -0.276
C 0.602 -1.703 0.953
C 2.531 3.089 0.210
C -2.013 -2.165 -1.664
H 1.447 -2.504 -0.802
C -1.999 -1.494 -0.291
H -2.701 -3.011 -1.670
H -4.047 -1.965 0.198
C -1.408 0.840 -0.982
H 3.923 2.140 1.545
C 1.046 0.754 0.384
H 3.128 -1.081 1.516
H -1.021 -2.524 -1.931
C 2.802 -0.192 2.050
C 0.190 -0.397 0.368
H -2.356 0.862 -1.505
H 3.648 0.212 2.603
C 0.661 1.908 -0.356
H 3.107 4.004 0.134
H -3.406 -0.582 1.093
N 1.393 3.050 -0.439

Structure: C=Cc1c(C(C)C)cc(N)c2nccc(C)c12

43
C17H21NO2S2
H -2.089 -2.061 -2.917
H 0.338 3.164 -2.165
H -0.682 -3.020 -3.388
H -2.592 -0.475 -0.801
H 1.009 -3.191 2.312
H -0.603 -3.600 1.727
H 1.469 -1.988 0.181
C 0.514 3.730 1.350
O -0.591 3.235 3.653
H 2.237 -0.333 -0.795
H 1.267 3.314 0.685
H 1.092 0.847 -2.556
C -0.251 -1.465 -1.937
C 0.438 -2.140 0.500
H -3.179 1.892 -0.475
C -0.011 -0.915 1.261
H -0.889 -1.378 -4.014
S 0.483 2.769 2.826
H 2.713 1.105 1.870
C -0.422 -2.410 -0.743
H -1.476 -2.444 -0.449
H 3.786 0.447 -0.170
C -1.022 -2.015 -3.140
N -1.449 2.650 -1.290
C 2.149 0.540 1.139
H 0.818 -4.237 0.898
C -1.902 0.293 -1.121
H -0.467 3.714 0.883
H 0.812 -1.449 -2.200
H -2.014 -1.607 1.838
C 0.022 1.173 2.273
O 1.819 2.716 3.343
C -2.236 1.627 -0.937
C 0.754 0.270 1.520
H 0.788 4.738 1.657
C -1.249 -0.847 1.851
S -1.542 0.615 2.664
C 0.416 -3.366 1.416
H -0.180 -3.415 -1.099
C -0.290 2.333 -1.869
C 2.750 0.190 -0.003
C -0.673 -0.035 -1.690
C 0.133 1.027 -2.088

Structure: C=Cc1c([C@@H](C)C[C@@H](C)c2ccncc2)csc1S(C)(=O)=O

38
C17H16N4S
C 1.107 -3.487 -2.562
H 2.921 -6.207 -2.009
C 2.501 0.298 0.641
H -2.965 1.388 1.568
C 0.556 -1.491 -1.202
C 1.043 -4.201 -3.742
C 1.920 -4.249 -1.666
N -2.117 2.036 4.770
H 0.220 3.330 0.898
H -3.627 0.945 3.948
C 0.147 0.738 -0.031
H -1.602 4.996 0.924
C 1.269 0.740 0.911
C -1.659 4.141 0.252
H 0.224 3.699 3.254
H 1.899 -6.046 -4.291
N -1.045 2.802 4.573
C -0.820 1.790 -0.108
N 1.775 -5.342 -3.589
C -2.770 1.559 3.712
C 2.313 -5.381 -2.328
H 1.067 1.148 1.896
H -0.141 -1.829 -3.152
H 3.275 0.328 1.394
H 1.182 -1.840 -0.388
C -2.404 1.808 2.392
N -1.761 1.656 -1.018
H 0.536 -3.975 -4.663
H 2.766 -0.081 -0.337
H -2.700 3.838 0.158
C -0.133 -0.238 -0.971
H 2.179 -3.998 -0.652
C -0.657 3.072 3.330
H -1.305 4.438 -0.733
S -1.542 0.235 -1.827
C -0.815 2.992 0.801
C 0.456 -2.215 -2.331
C -1.296 2.605 2.180

Structure: C=Cc1c([C@@H](C)c2ccnnc2)nsc1/C=C/c1cc[nH]c1

42
C16H21N3O2
H 3.623 1.166 4.137
N -0.940 1.926 -4.255
C -0.184 -2.519 2.590
H -0.038 2.338 -4.448
C 1.083 -0.352 2.207
H -0.925 -2.026 3.220
C -0.870 0.493 -4.259
H 1.498 -0.913 -4.710
N 1.990 -1.114 -2.660
H 3.258 -0.182 2.102
H 2.493 -1.288 0.107
H 2.425 1.337 1.938
H -1.857 0.100 -4.026
H 0.325 0.149 2.808
N 0.093 -0.101 -3.332
H -2.966 -0.625 -1.946
C -0.793 0.498 -1.029
H -0.557 -2.519 1.565
H 1.902 -2.339 2.083
H -0.104 -3.554 2.918
H -0.587 0.140 -5.248
H 1.508 -1.818 3.715
H -1.260 2.250 -3.352
O 1.853 0.511 4.815
C 2.396 0.381 2.473
O -1.933 1.120 -1.496
C -1.405 0.972 1.339
H -3.918 0.877 -1.810
C -0.486 0.402 0.331
C -1.947 2.191 1.279
C 0.709 -0.257 0.740
C 1.581 -0.793 -0.197
C 1.280 -0.681 -1.552
H -1.737 2.863 0.460
C 1.158 -1.807 2.682
C 2.642 0.703 3.921
C -3.097 0.304 -1.387
H -2.611 2.537 2.059
C 1.253 -0.743 -3.673
H -3.309 0.073 -0.344
H -1.642 0.344 2.190
C 0.096 -0.044 -1.953

Structure: C=Cc1c([C@@H](CC)CC=O)cc2ncn(CN)c2c1OC